**Computed bond dissociation enthalpies of CC(=O)CCCCN (isolated molecules, 298.15 K, ±0.02 eV)**

bond: radicals formed, bond dissociation enthalpy (eV)
- C-H: CC(=O)CC[CH]CN + hydrogen atom ([H]), 4.295
- N-H: CC(=O)CCCC[NH] + hydrogen atom ([H]), 4.286
- C-H: CC(=O)C[CH]CCN + hydrogen atom ([H]), 4.266
- C-H: [CH2]C(=O)CCCCN + hydrogen atom ([H]), 4.198
- C-H: CC(=O)[CH]CCCN + hydrogen atom ([H]), 3.983
- C-H: CC(=O)CCC[CH]N + hydrogen atom ([H]), 3.969
- C-C: [CH2]CC(C)=O + [CH2]CN, 3.890
- C-N: [CH2]CCCC(C)=O + amino radical ([NH2]), 3.717
- C-C: methyl radical ([CH3]) + NCCCC[C]=O, 3.675
- C-C: acetyl radical (C[C]=O) + [CH2]CCCN, 3.657
- C-C: [CH2]C(C)=O + [CH2]CCN, 3.656
- C-C: [CH2]CCC(C)=O + [CH2]N, 3.573